Geometry (calculated, gas phase, Å, at the energy minimum)

18
C5H9NO2S
C -0.113 -1.495 -0.540
H -1.602 -1.125 -1.983
H 2.984 -0.740 1.991
C 0.794 -0.353 -0.906
H -2.073 2.373 1.045
S 0.125 2.172 0.239
C -1.260 -1.748 -1.167
H -1.879 -2.587 -0.884
H -1.788 0.747 0.357
O 2.411 -0.793 1.221
O -0.200 2.463 -1.176
N 1.764 0.449 1.246
H 1.776 -0.737 -1.189
C 0.997 0.589 0.239
H 0.381 0.214 -1.740
C -1.383 1.535 0.988
H -1.149 1.163 1.984
H 0.215 -2.128 0.276

Structure: C=CC/C(=N\O)[S@](C)=O